# Dissociation curves (calculated, isolated molecules, molecules kept rigid in the shapes that they have in contact, zero with the same shapes far apart, ±0.1 kcal/mol)

## acetamide, CC(N)=O and tetrahydrofuran, C1CCOC1, H···O

distance (Å)	interaction energy (kcal/mol)
1.47	-3.1
1.67	-8.5
1.87	-9.7
2.07	-9.1
2.27	-7.8
2.57	-5.9
2.87	-4.3
3.37	-2.6
3.87	-1.6
4.87	-0.7
5.87	-0.4
7.87	-0.1

## hydrogen fluoride, F and acetamide, CC(N)=O, H···O

distance (Å)	interaction energy (kcal/mol)
1.19	-2.1
1.39	-13.3
1.59	-15.5
1.79	-14.4
1.99	-12.2
2.29	-8.9
2.59	-6.2
3.09	-3.4
3.59	-1.9
4.59	-0.7
5.59	-0.4
7.59	-0.1

## CC(=C=O)CO and methanethiol, CS, H···S

distance (Å)	interaction energy (kcal/mol)
2.06	-3.7
2.26	-6.0
2.46	-6.5
2.66	-6.2
2.86	-5.5
3.16	-4.4
3.46	-3.4
3.96	-2.1
4.46	-1.3
5.46	-0.5
6.46	-0.2
8.46	-0.1

## C[C@@H](CN)CCl and formamide, NC=O, N···H

distance (Å)	interaction energy (kcal/mol)
1.64	-5.0
1.84	-8.9
2.04	-9.8
2.24	-9.3
2.44	-8.2
2.74	-6.4
3.04	-4.8
3.54	-3.0
4.04	-1.9
5.04	-0.8
6.04	-0.4
8.04	-0.2

## N[C@@](O)(S)CF and formaldehyde, C=O, H···O

distance (Å)	interaction energy (kcal/mol)
1.46	-1.8
1.66	-6.7
1.86	-7.8
2.06	-7.2
2.26	-6.2
2.56	-4.5
2.86	-3.2
3.36	-1.8
3.86	-1.1
4.86	-0.4
5.86	-0.2
7.86	0.0

## NC/C=C/CS and aniline, Nc1ccccc1, S···H

distance (Å)	interaction energy (kcal/mol)
2.31	-4.9
2.51	-6.8
2.71	-7.3
2.91	-7.0
3.11	-6.4
3.41	-5.3
3.71	-4.2
4.21	-2.8
4.71	-1.8
5.71	-0.8
6.71	-0.4
8.71	-0.1